Geometry of C=C[C@@H]1[C@@H](N(C)C)[C@H](Oc2cnsc2)N(C#N)[C@H]1NN, C12H18N6OS, computed (isolated molecules, Å, at the energy minimum):

Rotational constants (GHz): 0.475, 0.215, 0.172

38
C=C[C@@H]1[C@@H](N(C)C)[C@H](Oc2cnsc2)N(C#N)[C@H]1NN C12H18N6OS
H -0.674 -0.538 3.195
H 0.842 2.674 -2.394
H -1.330 -0.940 0.081
H -2.317 -0.824 2.598
C 2.294 0.883 -1.305
H 3.823 0.578 0.647
H -2.620 0.471 -3.818
H -1.695 -2.731 1.138
H -0.031 1.651 -0.396
C -0.025 2.359 -2.951
H -0.817 -4.152 1.912
C -0.580 -0.265 0.521
N 1.316 0.119 -0.848
H -1.923 0.681 3.449
S -0.532 3.169 -4.361
N -1.791 2.165 -4.690
N 3.384 -0.158 1.188
N -1.179 0.621 1.515
N 3.192 1.522 -1.683
N 2.977 -1.237 0.354
C -0.863 1.293 -2.750
H -3.147 0.537 0.708
H -2.126 1.837 0.075
O -0.873 0.360 -1.759
C -1.541 -0.060 2.748
H 1.440 -1.982 -0.741
C 1.624 -1.123 -0.093
C -1.850 1.228 -3.770
H 4.054 -0.521 1.850
C -2.366 1.267 0.970
C -0.032 0.588 -0.640
H 3.603 -1.375 -0.429
H 1.094 -0.463 1.827
C 0.609 -1.066 1.055
H -2.768 1.953 1.712
C -0.777 -3.141 1.534
H 1.246 -2.930 1.980
C 0.362 -2.452 1.572